Relaxed molecules: computed positions (Å); atoms in the order of the SMILES, hydrogens last

**COC(=O)C[C@H](N=O)C1CC1**

Positions:
C1 -1.12 -0.73 -3.18
O2 -0.79 0.32 -2.26
C3 -1.13 0.07 -0.99
O4 -1.65 -0.95 -0.63
C5 -0.79 1.23 -0.09
C6 -0.22 0.73 1.23
N7 -0.18 1.77 2.30
O8 -0.51 2.87 1.94
C9 1.18 0.19 1.10
C10 1.39 -1.26 0.75
C11 1.70 -0.77 2.13
H12 -2.19 -0.92 -3.17
H13 -0.59 -1.64 -2.91
H14 -0.80 -0.37 -4.15
H15 -1.72 1.78 0.10
H16 -0.10 1.91 -0.59
H17 -0.86 -0.06 1.64
H18 1.89 0.90 0.69
H19 2.22 -1.50 0.10
H20 0.50 -1.86 0.61
H21 2.73 -0.68 2.43
H22 1.03 -1.04 2.93

Angles: C1–O2–C3 114°, O2–C3–O4 124°, O2–C3–C5 111°, O4–C3–C5 125°, C3–C5–C6 110°, C5–C6–N7 114°, C5–C6–C9 113°, N7–C6–C9 107°, C6–N7–O8 115°, C6–C9–C10 120°, C6–C9–C11 119°, C10–C9–C11 60°, C9–C10–C11 60°, C9–C11–C10 60°

**C=C(C)C[C@H](C#N)Cc1ccccc1**

Positions:
C1 -0.18 1.01 -3.60
C2 -0.96 0.46 -2.67
C3 -1.41 -0.97 -2.76
C4 -1.45 1.25 -1.49
C5 -1.01 0.66 -0.14
C6 -1.61 1.44 0.94
N7 -2.07 2.09 1.78
C8 0.52 0.64 0.00
C9 0.98 -0.10 1.23
C10 1.11 0.56 2.46
C11 1.49 -0.14 3.60
C12 1.75 -1.50 3.53
C13 1.62 -2.17 2.31
C14 1.24 -1.47 1.17
H15 0.15 0.44 -4.46
H16 0.14 2.04 -3.53
H17 -1.09 -1.43 -3.69
H18 -1.01 -1.57 -1.93
H19 -2.50 -1.04 -2.69
H20 -1.10 2.28 -1.56
H21 -2.55 1.28 -1.51
H22 -1.38 -0.36 -0.05
H23 0.89 1.67 0.01
H24 0.93 0.16 -0.89
H25 0.90 1.62 2.52
H26 1.58 0.38 4.54
H27 2.05 -2.05 4.41
H28 1.83 -3.23 2.24
H29 1.16 -1.98 0.22

Angles: C1–C2–C3 122°, C1–C2–C4 121°, C3–C2–C4 117°, C2–C4–C5 113°, C4–C5–C6 109°, C4–C5–C8 112°, C6–C5–C8 110°, C5–C6–N7 178°, C5–C8–C9 113°, C8–C9–C10 121°, C8–C9–C14 120°, C10–C9–C14 119°, C9–C10–C11 121°, C10–C11–C12 120°, C11–C12–C13 120°, C12–C13–C14 120°, C9–C14–C13 121°

**CC#C[C@@H]1CC[C@@H](CC(C)=O)CC1**

Positions:
C1 -3.15 0.67 -4.74
C2 -2.19 0.67 -3.64
C3 -1.40 0.67 -2.74
C4 -0.45 0.64 -1.62
C5 0.36 -0.67 -1.62
C6 1.34 -0.70 -0.45
C7 0.63 -0.53 0.89
C8 1.63 -0.55 2.03
C9 1.02 -0.69 3.41
C10 1.94 -0.44 4.57
O11 -0.15 -0.99 3.57
C12 -0.18 0.77 0.89
C13 -1.17 0.81 -0.27
H14 -4.12 0.31 -4.41
H15 -3.28 1.67 -5.14
H16 -2.81 0.02 -5.55
H17 0.25 1.47 -1.74
H18 -0.33 -1.51 -1.54
H19 0.89 -0.77 -2.57
H20 1.89 -1.64 -0.46
H21 2.08 0.10 -0.58
H22 -0.06 -1.36 1.03
H23 2.27 0.34 2.02
H24 2.32 -1.40 1.92
H25 1.46 -0.74 5.50
H26 2.19 0.62 4.62
H27 2.88 -0.98 4.44
H28 -0.71 0.87 1.83
H29 0.51 1.61 0.80
H30 -1.90 0.00 -0.17
H31 -1.73 1.74 -0.27

Angles: C1–C2–C3 180°, C2–C3–C4 178°, C3–C4–C5 111°, C3–C4–C13 111°, C5–C4–C13 110°, C4–C5–C6 111°, C5–C6–C7 112°, C6–C7–C8 111°, C6–C7–C12 110°, C8–C7–C12 111°, C7–C8–C9 115°, C8–C9–C10 116°, C8–C9–O11 122°, C10–C9–O11 122°, C7–C12–C13 111°, C4–C13–C12 111°

**COC(=O)CC(=O)/N=C/C#N**

Positions:
C1 1.81 -2.29 -1.00
O2 0.64 -1.56 -1.41
C3 0.05 -0.87 -0.44
O4 0.45 -0.82 0.70
C5 -1.18 -0.15 -0.95
C6 -1.77 0.71 0.14
O7 -2.80 0.47 0.71
N8 -1.02 1.89 0.39
C9 -0.42 1.98 1.50
C10 0.31 3.18 1.81
N11 0.92 4.12 2.11
H12 1.54 -3.03 -0.25
H13 2.55 -1.61 -0.59
H14 2.18 -2.77 -1.90
H15 -1.92 -0.89 -1.25
H16 -0.91 0.45 -1.81
H17 -0.41 1.20 2.25

Angles: C1–O2–C3 115°, O2–C3–O4 124°, O2–C3–C5 111°, O4–C3–C5 125°, C3–C5–C6 110°, C5–C6–O7 124°, C5–C6–N8 113°, O7–C6–N8 122°, C6–N8–C9 118°, N8–C9–C10 119°, C9–C10–N11 177°

**COC/C=C/CCC(=O)O**

Positions:
C1 1.29 0.37 -2.51
O2 -0.09 0.47 -2.75
C3 -0.83 -0.54 -2.09
C4 -0.80 -0.38 -0.60
C5 -0.33 -1.31 0.23
C6 -0.24 -1.20 1.72
C7 -0.60 0.17 2.27
C8 0.39 1.23 1.86
O9 1.56 1.04 1.63
O10 -0.17 2.45 1.80
H11 1.54 0.51 -1.46
H12 1.77 1.15 -3.10
H13 1.67 -0.61 -2.83
H14 -1.85 -0.45 -2.47
H15 -0.45 -1.53 -2.37
H16 -1.16 0.57 -0.23
H17 0.03 -2.24 -0.20
H18 0.78 -1.44 2.02
H19 -0.88 -1.95 2.18
H20 -1.60 0.48 1.98
H21 -0.58 0.15 3.37
H22 0.53 3.06 1.56

Angles: C1–O2–C3 113°, O2–C3–C4 112°, C3–C4–C5 123°, C4–C5–C6 126°, C5–C6–C7 114°, C6–C7–C8 112°, C7–C8–O9 125°, C7–C8–O10 112°, O9–C8–O10 123°

**Nc1ccc([C@H]2C=CCC[C@@H]2CF)cc1**

Positions:
N1 0.26 -0.39 -4.87
C2 0.11 -0.10 -3.51
C3 0.84 0.94 -2.93
C4 0.73 1.18 -1.56
C5 -0.09 0.41 -0.75
C6 -0.17 0.67 0.74
C7 -1.60 0.72 1.22
C8 -2.04 0.17 2.35
C9 -1.14 -0.54 3.32
C10 0.33 -0.25 3.03
C11 0.62 -0.39 1.54
C12 2.10 -0.30 1.25
F13 2.60 0.93 1.66
C14 -0.82 -0.62 -1.34
C15 -0.72 -0.87 -2.70
H16 0.53 0.40 -5.44
H17 -0.53 -0.86 -5.28
H18 1.49 1.55 -3.54
H19 1.31 1.99 -1.12
H20 0.29 1.64 0.93
H21 -2.30 1.24 0.57
H22 -3.09 0.24 2.60
H23 -1.39 -0.24 4.34
H24 -1.33 -1.62 3.27
H25 0.57 0.76 3.34
H26 0.97 -0.93 3.60
H27 0.30 -1.38 1.20
H28 2.65 -1.07 1.80
H29 2.31 -0.40 0.18
H30 -1.48 -1.22 -0.74
H31 -1.29 -1.68 -3.15

Angles: N1–C2–C3 120°, N1–C2–C15 121°, C3–C2–C15 119°, C2–C3–C4 120°, C3–C4–C5 122°, C4–C5–C6 121°, C4–C5–C14 118°, C6–C5–C14 121°, C5–C6–C7 112°, C5–C6–C11 111°, C7–C6–C11 110°, C6–C7–C8 125°, C7–C8–C9 123°, C8–C9–C10 111°, C9–C10–C11 111°, C6–C11–C10 110°, C6–C11–C12 111°, C10–C11–C12 112°, C11–C12–F13 110°, C5–C14–C15 121°, C2–C15–C14 121°